Calculated bonds broken and formed (isolated molecules, 298.15 K, bond dissociation enthalpies in kJ/mol, machine-learned potential, ±2 kJ/mol)

CC(C)(C)CCCBr + S → CS + CC(C)CCCBr; broken C-C in CC(C)(C)CCCBr 362.9, S-H in S 380.5; formed C-S in CS 311.1, C-H in CC(C)CCCBr 404.3; ΔH 743.4 - 715.4 = 28.0 kJ/mol